## Conformers of N#CCC(=O)C[C@H](O)C=O (calculated, gas phase, atoms numbered as in the SMILES, hydrogens last, machine-learned potential, ±0.1 kcal/mol)

conformer	shape	relative energy (kcal/mol)
1	C2-C3-C4-O5 -141°; C3-C4-C6-C7 141°; C4-C6-C7-O8 66°; C6-C7-O8-H16 -50°; C6-C7-C9-O10 -6°; hydrogen bond O8-H···O5 2.03 Å	0.00
2	C2-C3-C4-O5 133°; C3-C4-C6-C7 -109°; C4-C6-C7-O8 60°; C6-C7-O8-H16 -136°; C6-C7-C9-O10 131°; hydrogen bond O8-H···O10 2.03 Å	0.36
3	C2-C3-C4-O5 -129°; C3-C4-C6-C7 96°; C4-C6-C7-O8 -60°; C6-C7-O8-H16 -125°; C6-C7-C9-O10 123°; hydrogen bond O8-H···O10 2.04 Å	0.58
4	C2-C3-C4-O5 -11°; C3-C4-C6-C7 141°; C4-C6-C7-O8 66°; C6-C7-O8-H16 -50°; C6-C7-C9-O10 -10°; hydrogen bond O8-H···O5 2.03 Å	1.08
5	C2-C3-C4-O5 -149°; C3-C4-C6-C7 170°; C4-C6-C7-O8 -166°; C6-C7-O8-H16 -125°; C6-C7-C9-O10 122°; hydrogen bond O8-H···O10 2.02 Å	1.36